Reaction enthalpies from bond strengths (calculated, gas phase, 298.15 K, bond dissociation enthalpies in kJ/mol, from a machine-learned potential, ±2 kJ/mol):

C=C(C)CSC(C)=O + chloromethane, CCl → methane, C + C=C(C)C(Cl)SC(C)=O: ΔH -7.9 kJ/mol
  broken: H-C in C=C(C)CSC(C)=O 354.7, C-Cl in chloromethane, CCl 349.7
  formed: H-C in methane, C 438.0, C-Cl in C=C(C)C(Cl)SC(C)=O 274.3

CC(CCC(C)(C)C)OO + chloromethane, CCl → methyl hydroperoxide, COO + CC(Cl)CCC(C)(C)C: ΔH 5.0 kJ/mol
  broken: O-C in CC(CCC(C)(C)C)OO 298.9, C-Cl in chloromethane, CCl 349.7
  formed: O-C in methyl hydroperoxide, COO 284.6, C-Cl in CC(Cl)CCC(C)(C)C 359.0

C1CCC2CSCC2C1 + methane, C → CC1SCC2CCCCC21 + hydrogen, [H][H]: ΔH 42.3 kJ/mol
  broken: C-H in C1CCC2CSCC2C1 385.3, C-H in methane, C 438.0
  formed: C-C in CC1SCC2CCCCC21 345.6, H-H in hydrogen, [H][H] 435.4